Conformers of N#CC(CN)CN, calculated (gas phase, atoms numbered as in the SMILES, hydrogens last, ±0.1 kcal/mol)

conformer: shape | ΔE (kcal/mol)
1: C2-C3-C4-N5 -175°; C3-C4-N5-H11 83°; C2-C3-C6-N7 69°; C3-C6-N7-H15 -66° | 0.00
2: C2-C3-C4-N5 -60°; C3-C4-N5-H11 69°; C2-C3-C6-N7 51°; C3-C6-N7-H15 50° | 0.31
3: C2-C3-C4-N5 -57°; C3-C4-N5-H11 61°; C2-C3-C6-N7 62°; C3-C6-N7-H15 174° | 0.40
4: C2-C3-C4-N5 58°; C3-C4-N5-H11 -60°; C2-C3-C6-N7 -58°; C3-C6-N7-H15 -59° | 0.53
5: C2-C3-C4-N5 -60°; C3-C4-N5-H11 69°; C2-C3-C6-N7 -62°; C3-C6-N7-H15 70° | 0.60